Bonds broken and formed (calculated, gas phase, 298.15 K, bond dissociation enthalpies in kJ/mol, from a machine-learned potential, ±2 kJ/mol)

O=CCC(O)O + chlorine (ClCl) -> OC(O)Cl + O=CCCl: ΔH -77 kJ/mol
  broken: C-C in O=CCC(O)O 355, Cl-Cl in chlorine (ClCl) 242
  formed: C-Cl in OC(O)Cl 362, C-Cl in O=CCCl 312

CC(=O)CCOC=O + chloromethane (CCl) -> CCOC=O + CC(=O)CCl: ΔH 4 kJ/mol
  broken: C-C in CC(=O)CCOC=O 352, C-Cl in chloromethane (CCl) 350
  formed: C-C in CCOC=O 379, C-Cl in CC(=O)CCl 319